Enthalpies of isomers, computed (gas phase, 298.15 K)

C3H5F3N2 (±0.4 kcal/mol):

| isomer | enthalpy above the lowest of these (kcal/mol) |
| --- | --- |
| N=C(CN)C(F)(F)F | 16.7 |
| N=C(N)CC(F)(F)F | 0.0 |
| C/N=N/CC(F)(F)F | 35.8 |

C9H16O2 (±0.2 kcal/mol):

| isomer | enthalpy above the lowest of these (kcal/mol) |
| --- | --- |
| COC(=O)[C@H]1CCC[C@@H](C)C1 | 0.0 |
| COC(=O)[C@H]1CCC[C@H](C)C1 | 1.8 |

C7H15NO2 (±0.2 kcal/mol):

| isomer | enthalpy above the lowest of these (kcal/mol) |
| --- | --- |
| CC[C@H]1CNCO[C@@H]1OC | 0.0 |
| CC[C@H]1CNCO[C@H]1OC | 1.3 |

C10H13ClO (±0.5 kcal/mol):

| isomer | enthalpy above the lowest of these (kcal/mol) |
| --- | --- |
| Cc1ccc(COCCCl)cc1 | 13.0 |
| COCC[C@H](Cl)c1ccccc1 | 13.7 |
| OC[C@H](Cl)CCc1ccccc1 | 2.0 |
| CO[C@H](Cl)CCc1ccccc1 | 8.8 |
| Cc1ccc([C@H](Cl)CCO)cc1 | 2.4 |
| CCC[C@H](Cl)Oc1ccccc1 | 7.0 |
| CC[C@H](Cl)c1ccc(OC)cc1 | 9.8 |
| C=C/C=C(\CCl)C(=O)C1CCC1 | 45.3 |
| COC[C@H](Cl)Cc1ccccc1 | 13.3 |
| CO[C@H](Cl)Cc1ccc(C)cc1 | 7.5 |
| CC[C@H](Cl)COc1ccccc1 | 8.9 |
| Cc1ccc(C[C@H](Cl)CO)cc1 | 0.0 |

C8H16S (±0.19 kcal/mol):

| isomer | enthalpy above the lowest of these (kcal/mol) |
| --- | --- |
| CS[C@H]1CCC[C@H](C)C1 | 0.7 |
| CS[C@H]1CCC[C@@H](C)C1 | 0.0 |

C11H13F3NO3PS (±0.3 kcal/mol):

| isomer | enthalpy above the lowest of these (kcal/mol) |
| --- | --- |
| CC(=O)Nc1scc2c1[C@H](P(C)C)[C@@H](OC(F)(F)F)O2 | 0.0 |
| CC(=O)Nc1scc2c1[C@H](P(C)C)[C@H](OC(F)(F)F)O2 | 1.7 |

C18H28FNO2 (±0.3 kcal/mol):

| isomer | enthalpy above the lowest of these (kcal/mol) |
| --- | --- |
| O[C@H]1COC[C@H](C#C[C@@H]2C[C@H]3CCCC[C@H]3CCN2)[C@H](F)C1 | 4.2 |
| O[C@H]1COC[C@H](C#C[C@H]2C[C@H]3CCCC[C@H]3CCN2)[C@H](F)C1 | 3.3 |
| O[C@H]1COC[C@H](C#C[C@H]2C[C@H]3CCCC[C@H]3CCN2)[C@@H](F)C1 | 0.0 |
| O[C@H]1COC[C@H](C#C[C@@H]2C[C@H]3CCCC[C@H]3CCN2)[C@@H](F)C1 | 1.5 |

C14H22NO4PS (±0.3 kcal/mol):

| isomer | enthalpy above the lowest of these (kcal/mol) |
| --- | --- |
| CC(=O)[C@](C#N)(CO)[C@]12OCCC[C@H](P(C)C)[C@H]1SCO2 | 4.0 |
| CC(=O)[C@](C#N)(CO)[C@]12OCCC[C@@H](P(C)C)[C@@H]1SCO2 | 11.2 |
| CC(=O)[C@](C#N)(CO)[C@]12OCCC[C@@H](P(C)C)[C@H]1SCO2 | 0.0 |
| CC(=O)[C@](C#N)(CO)[C@]12OCCC[C@H](P(C)C)[C@@H]1SCO2 | 13.3 |